# Conformers of OB(O)C/C=C\S, calculated (gas phase, atoms numbered as in the SMILES, hydrogens last, ±0.1 kcal/mol)

conformer: shape, energy above the lowest (kcal/mol)
1: H8-O1-B2-O3 2°; O1-B2-O3-H9 -179°; O1-B2-C4-C5 -160°; B2-C4-C5-C6 -86°; C5-C6-S7-H14 -174°, 0.00
2: H8-O1-B2-O3 -179°; O1-B2-O3-H9 -180°; O1-B2-C4-C5 17°; B2-C4-C5-C6 -87°; C5-C6-S7-H14 -172°, 2.30
3: H8-O1-B2-O3 1°; O1-B2-O3-H9 -1°; O1-B2-C4-C5 -140°; B2-C4-C5-C6 -93°; C5-C6-S7-H14 -149°, 5.21

14
OB(O)C/C=C\S conformer 1, 0.00 kcal/mol
O -0.9582 1.9307 1.9017
B -0.5510 1.2360 0.8051
O -0.9813 1.6429 -0.4215
C 0.3834 -0.0268 1.0157
C 1.1436 -0.4267 -0.2075
C 0.6770 -1.2333 -1.1672
S -0.9206 -1.9725 -1.0813
H -1.5491 2.6489 1.6654
H -0.6484 1.0805 -1.1255
H 1.0604 0.1677 1.8471
H -0.2650 -0.8498 1.3393
H 2.1292 -0.0035 -0.3562
H 1.2638 -1.4641 -2.0436
H -0.7839 -2.7299 -2.1716

14
OB(O)C/C=C\S conformer 2, 2.30 kcal/mol
O 1.9271 -0.7419 -0.2061
B 1.5343 0.4330 0.3442
O 2.5322 1.3183 0.6222
C 0.0015 0.7703 0.6252
C -0.8912 -0.4285 0.6223
C -1.4750 -0.9420 -0.4665
S -1.2867 -0.2264 -2.0642
H 1.1785 -1.3141 -0.3904
H 2.2129 2.1315 1.0108
H -0.3215 1.4753 -0.1506
H -0.0897 1.3025 1.5744
H -1.0443 -0.9510 1.5584
H -2.0851 -1.8309 -0.4094
H -2.1931 -0.9961 -2.6705

14
OB(O)C/C=C\S conformer 3, 5.21 kcal/mol
O -0.3858 -2.2498 1.6342
B -0.0886 -1.3631 0.6367
O 0.3390 -1.7309 -0.6062
C -0.2123 0.1762 0.9528
C -0.7888 0.9938 -0.1587
C -0.0930 1.6331 -1.1028
S 1.6607 1.5350 -1.2267
H -0.2546 -3.1726 1.4119
H 0.4384 -2.6726 -0.7479
H -0.7945 0.3109 1.8642
H 0.8030 0.5312 1.1652
H -1.8689 1.0579 -0.2195
H -0.5959 2.1871 -1.8820
H 1.8414 2.7638 -1.7212